## Electron affinities of radicals, calculated (isolated molecules, 298.15 K, ±0.6 kcal/mol)

radical	anion	electron affinity (kcal/mol)
[NH]Cc1ccc2nc[nH]c2c1	[NH-]Cc1ccc2nc[nH]c2c1	26.0
CCC1CCCC(C#N)C(N[O])SC1	CCC1CCCC(C#N)C(N[O-])SC1	30.0
CCC1CCC[C](C#N)C(NO)SC1	CCC1CCC[C-](C#N)C(NO)SC1	48.1
COC(=O)c1n[nH]c(NC(=O)c2cc(CC[O])cnc2Cl)c1OC	COC(=O)c1n[nH]c(NC(=O)c2cc(CC[O-])cnc2Cl)c1OC	63.2
NCc1ccc2c(c1)[N]C=N2	NCc1ccc2nc[n-]c2c1	74.0
COC(=O)C1=N[N]C(NC(=O)c2cc(CCO)cnc2Cl)=C1OC	COC(=O)c1n[n-]c(NC(=O)c2cc(CCO)cnc2Cl)c1OC	74.2
COC(=O)c1n[nH]c([N]C(=O)c2cc(CCO)cnc2Cl)c1OC	COC(=O)c1n[nH]c([N-]C(=O)c2cc(CCO)cnc2Cl)c1OC	78.7